Proton affinities, calculated (gas phase, 298.15 K, ±2 kJ/mol):

COc1ccc(CO)cc1

ion formed	atom	proton affinity (kJ/mol)
C[OH+]c1ccc(CO)cc1	O	793

COc1ccc(Cc2ccccc2)cc1

ion formed	atom	proton affinity (kJ/mol)
C[OH+]c1ccc(Cc2ccccc2)cc1	O	796

COc1ccc(Cl)cc1

ion formed	atom	proton affinity (kJ/mol)
C[OH+]c1ccc(Cl)cc1	O	769

COc1ccc(N(C)C)cc1

ion formed	atom	proton affinity (kJ/mol)
COc1ccc([NH+](C)C)cc1	N	960
C[OH+]c1ccc(N(C)C)cc1	O	824

COc1ccc(N)cc1

ion formed	atom	proton affinity (kJ/mol)
COc1ccc([NH3+])cc1	N	898
C[OH+]c1ccc(N)cc1	O	812

COc1ccc(O)cc1

ion formed	atom	proton affinity (kJ/mol)
C[OH+]c1ccc(O)cc1	O	794
COc1ccc([OH2+])cc1	O	763

COc1ccc(O[N+](=O)[O-])cc1

ion formed	atom	proton affinity (kJ/mol)
C[OH+]c1ccc(O[N+](=O)[O-])cc1	O	756

COc1ccc(P(=O)(OC)OC)cc1

ion formed	atom	proton affinity (kJ/mol)
COc1ccc(P(=[OH+])(OC)OC)cc1	O	921
COc1ccc(P(=O)(OC)[OH+]C)cc1	O	804
COP(=O)(OC)c1ccc([OH+]C)cc1	O	773